# Computed bonds broken and formed (gas phase, 298.15 K, bond dissociation enthalpies in kJ/mol, ±1.9 kJ/mol)

CC1CCCC1Br + Cl → ClC1CCCC1Br + C: ΔH 10 kJ/mol
  broken: C-C in CC1CCCC1Br 350, Cl-H in Cl 431
  formed: C-Cl in ClC1CCCC1Br 333, C-H in C 438